Calculated enthalpies of homolysis (isolated molecules, 298.15 K, ±2 kJ/mol)

**O=CC1CCC(=O)C(Cl)C1**

bond	radicals formed	enthalpy of homolysis (kJ/mol)
C-H	O=CC1[CH]CC(=O)C(Cl)C1 + hydrogen atom, [H]	414
C-H	O=CC1[CH]C(Cl)C(=O)CC1 + hydrogen atom, [H]	411
C-H	O=CC1C[CH]C(=O)C(Cl)C1 + hydrogen atom, [H]	384
C-H	O=[C]C1CCC(=O)C(Cl)C1 + hydrogen atom, [H]	375
C-H	O=CC1CCC(=O)[C](Cl)C1 + hydrogen atom, [H]	372
C-H	O=C[C]1CCC(=O)C(Cl)C1 + hydrogen atom, [H]	369
C-C	formyl radical, [CH]=O + O=C1CC[CH]CC1Cl	345
C-Cl	O=CC1C[CH]C(=O)CC1 + chlorine atom, [Cl]	315

**CC(C)(C)CON=O**

bond	radicals formed	enthalpy of homolysis (kJ/mol)
C-H	[CH2]C(C)(C)CON=O + hydrogen atom, [H]	429
C-H	CC(C)(C)[CH]ON=O + hydrogen atom, [H]	404
C-C	methyl radical, [CH3] + C[C](C)CON=O	367
C-C	tert-butyl radical, C[C](C)C + [CH2]ON=O	357
C-O	[CH2]C(C)(C)C + [O]N=O	254
N-O	CC(C)(C)C[O] + [N]=O	169

**OC=CO**

bond	radicals formed	enthalpy of homolysis (kJ/mol)
C-H	O[C]=CO + hydrogen atom, [H]	467
C-O	hydroxyl radical, [OH] + [CH]=CO	454
O-H	[O]C=CO + hydrogen atom, [H]	302

**Nc1ccc(NC(=S)Nc2ccco2)cc1**

bond	radicals formed	enthalpy of homolysis (kJ/mol)
C-H	Nc1ccc(NC(=S)Nc2cc[c]o2)cc1 + hydrogen atom, [H]	503
C-H	Nc1ccc(NC(=S)Nc2c[c]co2)cc1 + hydrogen atom, [H]	501
C-H	Nc1ccc(NC(=S)Nc2[c]cco2)cc1 + hydrogen atom, [H]	491
C-H	Nc1[c]cc(NC(=S)Nc2ccco2)cc1 + hydrogen atom, [H]	475
C-H	Nc1c[c]c(NC(=S)Nc2ccco2)cc1 + hydrogen atom, [H]	471
C-N	amino radical, [NH2] + S=C(Nc1cc[c]cc1)Nc1ccco1	441
C-N	[NH]C(=S)Nc1ccc(N)cc1 + [c]1ccco1	428
C-N	Nc1cc[c]cc1 + [NH]C(=S)Nc1ccco1	396
N-H	[NH]c1ccc(NC(=S)Nc2ccco2)cc1 + hydrogen atom, [H]	379
N-H	Nc1ccc([N]C(=S)Nc2ccco2)cc1 + hydrogen atom, [H]	359
N-H	Nc1ccc(NC(=S)[N]c2ccco2)cc1 + hydrogen atom, [H]	342
C-N	[NH]c1ccc(N)cc1 + S=[C]Nc1ccco1	311
C-N	Nc1ccc(N[C]=S)cc1 + [NH]c1ccco1	271

**O=CN(CS)CCCO**

bond	radicals formed	enthalpy of homolysis (kJ/mol)
O-H	[O]CCCN(C=O)CS + hydrogen atom, [H]	443
C-H	O=CN(CS)C[CH]CO + hydrogen atom, [H]	423
C-H	O=CN([CH]CCO)CS + hydrogen atom, [H]	407
C-O	[CH2]CCN(C=O)CS + hydroxyl radical, [OH]	404
C-N	O=C[N]CS + [CH2]CCO	403
C-H	O=CN(CS)CC[CH]O + hydrogen atom, [H]	402
C-H	O=[C]N(CS)CCCO + hydrogen atom, [H]	401
C-N	formyl radical, [CH]=O + OCCC[N]CS	400
C-H	O=CN([CH]S)CCCO + hydrogen atom, [H]	381
C-C	[CH2]CN(C=O)CS + [CH2]O	373
C-N	O=C[N]CCCO + [CH2]S	366
S-H	O=CN(C[S])CCCO + hydrogen atom, [H]	364
C-C	[CH2]N(C=O)CS + [CH2]CO	362
C-S	[CH2]N(C=O)CCCO + sulfanyl radical, [SH]	279

**COc1ccc(C(=O)C2CC2)cc1**

bond	radicals formed	enthalpy of homolysis (kJ/mol)
C-H	COc1[c]cc(C(=O)C2CC2)cc1 + hydrogen atom, [H]	470
C-H	COc1c[c]c(C(=O)C2CC2)cc1 + hydrogen atom, [H]	464
C-H	COc1ccc(C(=O)C2[CH]C2)cc1 + hydrogen atom, [H]	457
C-H	COc1ccc(C(=O)[C]2CC2)cc1 + hydrogen atom, [H]	439
C-O	methoxy radical, C[O] + O=C(c1cc[c]cc1)C1CC1	430
C-C	COc1cc[c]cc1 + O=[C]C1CC1	419
C-H	[CH2]Oc1ccc(C(=O)C2CC2)cc1 + hydrogen atom, [H]	410
C-C	COc1ccc([C]=O)cc1 + [CH]1CC1	397
C-O	methyl radical, [CH3] + [O]c1ccc(C(=O)C2CC2)cc1	276

**CC(=O)CC(O)(O)Cc1ccc(C)cc1**

bond	radicals formed	enthalpy of homolysis (kJ/mol)
C-H	CC(=O)CC(O)(O)Cc1c[c]c(C)cc1 + hydrogen atom, [H]	471
C-H	CC(=O)CC(O)(O)Cc1[c]cc(C)cc1 + hydrogen atom, [H]	470
O-H	CC(=O)CC([O])(O)Cc1ccc(C)cc1 + hydrogen atom, [H]	451
C-C	[CH2]C(O)(O)CC(C)=O + Cc1cc[c]cc1	441
C-C	CC(=O)CC(O)(O)Cc1cc[c]cc1 + methyl radical, [CH3]	432
C-O	CC(=O)C[C](O)Cc1ccc(C)cc1 + hydroxyl radical, [OH]	418
C-H	[CH2]C(=O)CC(O)(O)Cc1ccc(C)cc1 + hydrogen atom, [H]	403
C-H	CC(=O)[CH]C(O)(O)Cc1ccc(C)cc1 + hydrogen atom, [H]	401
C-H	CC(=O)CC(O)(O)[CH]c1ccc(C)cc1 + hydrogen atom, [H]	382
C-H	[CH2]c1ccc(CC(O)(O)CC(C)=O)cc1 + hydrogen atom, [H]	374
C-C	acetyl radical, C[C]=O + [CH2]C(O)(O)Cc1ccc(C)cc1	364
C-C	methyl radical, [CH3] + Cc1ccc(CC(O)(O)C[C]=O)cc1	360
C-C	[CH2]C(C)=O + Cc1ccc(C[C](O)O)cc1	356
C-C	CC(=O)C[C](O)O + [CH2]c1ccc(C)cc1	318

**CCCOC(=Cc1ncns1)c1nc(S)sc1O**

bond	radicals formed	enthalpy of homolysis (kJ/mol)
C-C	CCCO[C]=Cc1ncns1 + Oc1[c]nc(S)s1	516
C-C	[CH]=C(OCCC)c1nc(S)sc1O + [c]1ncns1	509
C-O	CCCOC(=Cc1ncns1)c1[c]sc(S)n1 + hydroxyl radical, [OH]	480
C-H	CCCOC(=Cc1n[c]ns1)c1nc(S)sc1O + hydrogen atom, [H]	474
C-H	CCCOC(=[C]c1ncns1)c1nc(S)sc1O + hydrogen atom, [H]	451
C-H	[CH2]CCOC(=Cc1ncns1)c1nc(S)sc1O + hydrogen atom, [H]	424
C-H	C[CH]COC(=Cc1ncns1)c1nc(S)sc1O + hydrogen atom, [H]	416
C-H	CC[CH]OC(=Cc1ncns1)c1nc(S)sc1O + hydrogen atom, [H]	408
C-O	CCC[O] + Oc1sc(S)nc1[C]=Cc1ncns1	395
C-C	methyl radical, [CH3] + [CH2]COC(=Cc1ncns1)c1nc(S)sc1O	381
C-C	ethyl radical, [CH2]C + [CH2]OC(=Cc1ncns1)c1nc(S)sc1O	376
C-S	CCCOC(=Cc1ncns1)c1n[c]sc1O + sulfanyl radical, [SH]	357
S-H	CCCOC(=Cc1ncns1)c1nc([S])sc1O + hydrogen atom, [H]	319
O-H	CCCOC(=Cc1ncns1)c1nc(S)sc1[O] + hydrogen atom, [H]	288
C-O	[CH2]CC + [O]C(=Cc1ncns1)c1nc(S)sc1O	213